Bond dissociation enthalpies (computed, isolated molecules, 298.15 K, from a machine-learned potential, ±0.5 kcal/mol)

**CN(C)CNC(=O)CF**

bond	radicals formed	bond dissociation enthalpy (kcal/mol)
N-H	CN(C)C[N]C(=O)CF + [H] (hydrogen atom)	111.3
C-F	[CH2]C(=O)NCN(C)C + [F] (fluorine atom)	108.8
C-N	CN(C)C[NH] + O=[C]CF	100.8
C-H	CN(C)CNC(=O)[CH]F + [H] (hydrogen atom)	95.5
C-N	[CH2]N(C)C + [NH]C(=O)CF	94.8
C-H	[CH2]N(C)CNC(=O)CF + [H] (hydrogen atom)	93.5
C-H	CN(C)[CH]NC(=O)CF + [H] (hydrogen atom)	92.9
C-C	CN(C)CN[C]=O + [CH2]F	88.7
C-N	[CH3] (methyl radical) + C[N]CNC(=O)CF	80.0
C-N	C[N]C + [CH2]NC(=O)CF	75.9

**CN(C)CNC(=O)CP(C)(C)=O**

bond	radicals formed	bond dissociation enthalpy (kcal/mol)
N-H	CN(C)C[N]C(=O)CP(C)(C)=O + [H] (hydrogen atom)	109.7
C-H	[CH2]P(C)(=O)CC(=O)NCN(C)C + [H] (hydrogen atom)	103.0
C-N	CN(C)C[NH] + CP(C)(=O)C[C]=O	102.4
C-H	CN(C)CNC(=O)[CH]P(C)(C)=O + [H] (hydrogen atom)	97.4
C-N	[CH2]N(C)C + CP(C)(=O)CC([NH])=O	93.2
C-H	[CH2]N(C)CNC(=O)CP(C)(C)=O + [H] (hydrogen atom)	92.9
C-C	CN(C)CN[C]=O + [CH2]P(C)(C)=O	92.1
C-H	CN(C)[CH]NC(=O)CP(C)(C)=O + [H] (hydrogen atom)	91.9
C-P	CN(C)CNC(=O)C[P](C)=O + [CH3] (methyl radical)	87.9
C-P	[CH2]C(=O)NCN(C)C + C[P](C)=O	86.5
C-N	[CH3] (methyl radical) + C[N]CNC(=O)CP(C)(C)=O	80.0
C-N	C[N]C + [CH2]NC(=O)CP(C)(C)=O	75.8

**CN(C)CNC(=O)CS(C)(=O)=O**

bond	radicals formed	bond dissociation enthalpy (kcal/mol)
N-H	CN(C)C[N]C(=O)CS(C)(=O)=O + [H] (hydrogen atom)	108.8
C-H	[CH2]S(=O)(=O)CC(=O)NCN(C)C + [H] (hydrogen atom)	104.4
C-N	CN(C)C[NH] + CS(=O)(=O)C[C]=O	102.4
C-H	CN(C)CNC(=O)[CH]S(C)(=O)=O + [H] (hydrogen atom)	100.2
C-N	[CH2]N(C)C + CS(=O)(=O)CC([NH])=O	93.6
C-H	[CH2]N(C)CNC(=O)CS(C)(=O)=O + [H] (hydrogen atom)	92.9
C-H	CN(C)[CH]NC(=O)CS(C)(=O)=O + [H] (hydrogen atom)	91.8
C-C	CN(C)CN[C]=O + [CH2]S(C)(=O)=O	91.0
C-N	[CH3] (methyl radical) + C[N]CNC(=O)CS(C)(=O)=O	79.1
C-N	C[N]C + [CH2]NC(=O)CS(C)(=O)=O	75.8
C-S	CN(C)CNC(=O)C[S](=O)=O + [CH3] (methyl radical)	74.0
C-S	[CH2]C(=O)NCN(C)C + C[S](=O)=O	69.5

**CN(C)CNC(=O)C[N+](=O)[O-]**

bond	radicals formed	bond dissociation enthalpy (kcal/mol)
N-H	CN(C)C[N]C(=O)C[N+](=O)[O-] + [H] (hydrogen atom)	108.5
C-N	CN(C)C[NH] + O=[C]C[N+](=O)[O-]	101.0
C-H	CN(C)CNC(=O)[CH][N+](=O)[O-] + [H] (hydrogen atom)	96.1
C-H	CN(C)[CH]NC(=O)C[N+](=O)[O-] + [H] (hydrogen atom)	95.3
C-H	[CH2]N(C)CNC(=O)C[N+](=O)[O-] + [H] (hydrogen atom)	94.2
C-N	[CH2]N(C)C + [NH]C(=O)C[N+](=O)[O-]	94.0
C-C	CN(C)CN[C]=O + [CH2][N+](=O)[O-]	85.4
C-N	[CH3] (methyl radical) + C[N]CNC(=O)C[N+](=O)[O-]	80.5
C-N	C[N]C + [CH2]NC(=O)C[N+](=O)[O-]	76.4
C-N	[CH2]C(=O)NCN(C)C + O=[N+][O-]	55.7

**CN(C)CNC(=O)Cc1ccc(N)cc1**

bond	radicals formed	bond dissociation enthalpy (kcal/mol)
C-H	CN(C)CNC(=O)Cc1c[c]c(N)cc1 + [H] (hydrogen atom)	113.2
C-H	CN(C)CNC(=O)Cc1[c]cc(N)cc1 + [H] (hydrogen atom)	112.7
N-H	CN(C)C[N]C(=O)Cc1ccc(N)cc1 + [H] (hydrogen atom)	107.7
C-N	CN(C)CNC(=O)Cc1cc[c]cc1 + [NH2] (amino radical)	104.6
C-C	[CH2]C(=O)NCN(C)C + Nc1cc[c]cc1	101.9
C-N	CN(C)C[NH] + Nc1ccc(C[C]=O)cc1	99.1
C-H	CN(C)[CH]NC(=O)Cc1ccc(N)cc1 + [H] (hydrogen atom)	92.8
C-H	[CH2]N(C)CNC(=O)Cc1ccc(N)cc1 + [H] (hydrogen atom)	92.3
C-N	[CH2]N(C)C + [NH]C(=O)Cc1ccc(N)cc1	92.0
N-H	CN(C)CNC(=O)Cc1ccc([NH])cc1 + [H] (hydrogen atom)	91.1
C-H	CN(C)CNC(=O)[CH]c1ccc(N)cc1 + [H] (hydrogen atom)	87.4
C-N	[CH3] (methyl radical) + C[N]CNC(=O)Cc1ccc(N)cc1	80.5
C-N	C[N]C + [CH2]NC(=O)Cc1ccc(N)cc1	75.9
C-C	CN(C)CN[C]=O + [CH2]c1ccc(N)cc1	75.8

**CNC(=O)CB(O)O**

bond	radicals formed	bond dissociation enthalpy (kcal/mol)
B-O	CNC(=O)C[B]O + [OH] (hydroxyl radical)	150.4
O-H	CNC(=O)CB([O])O + [H] (hydrogen atom)	116.1
N-H	C[N]C(=O)CB(O)O + [H] (hydrogen atom)	108.9
C-B	[CH2]C(=O)NC + O[B]O	107.0
C-N	C[NH] + O=[C]CB(O)O	99.7
C-N	[CH3] (methyl radical) + [NH]C(=O)CB(O)O	96.9
C-H	CNC(=O)[CH]B(O)O + [H] (hydrogen atom)	96.3
C-H	[CH2]NC(=O)CB(O)O + [H] (hydrogen atom)	94.1
C-C	CN[C]=O + [CH2]B(O)O	90.1

**CNC(=O)CC#N**

bond	radicals formed	bond dissociation enthalpy (kcal/mol)
C-C	[CH2]C(=O)NC + [C]#N	116.8
N-H	C[N]C(=O)CC#N + [H] (hydrogen atom)	109.8
C-N	C[NH] + N#CC[C]=O	100.9
C-N	[CH3] (methyl radical) + N#CCC([NH])=O	98.4
C-H	[CH2]NC(=O)CC#N + [H] (hydrogen atom)	94.2
C-H	CNC(=O)[CH]C#N + [H] (hydrogen atom)	91.7
C-C	CN[C]=O + [CH2]C#N	80.5

**CNC(=O)CC(=O)N=[N+]=[N-]**

bond	radicals formed	bond dissociation enthalpy (kcal/mol)
N-H	C[N]C(=O)CC(=O)N=[N+]=[N-] + [H] (hydrogen atom)	110.2
C-N	C[NH] + [N-]=[N+]=NC(=O)C[C]=O	99.8
C-N	[CH3] (methyl radical) + [N-]=[N+]=NC(=O)CC([NH])=O	97.4
C-H	[CH2]NC(=O)CC(=O)N=[N+]=[N-] + [H] (hydrogen atom)	93.6
C-H	CNC(=O)[CH]C(=O)N=[N+]=[N-] + [H] (hydrogen atom)	91.6
C-C	[CH2]C(=O)NC + [N-]=[N+]=N[C]=O	86.7
C-C	CN[C]=O + [CH2]C(=O)N=[N+]=[N-]	83.2
C-N	CNC(=O)C[C]=O + [N]=[N+]=[N-]	78.8